Conformers, computed (gas phase, atoms numbered as in the SMILES, hydrogens last, ±0.1 kcal/mol):

O[C@@H]1C[C@H](Cl)N[C@H]1OC1CC1:

conformer,shape,ΔE (kcal/mol)
1,H12-O1-C2-C3 42°; N6-C7-O8-C9 -63°; C7-O8-C9-C10 -148°,0.00
2,H12-O1-C2-C3 45°; N6-C7-O8-C9 -164°; C7-O8-C9-C10 151°,0.94
3,H12-O1-C2-C3 44°; N6-C7-O8-C9 -163°; C7-O8-C9-C10 149°,1.49
4,H12-O1-C2-C3 45°; N6-C7-O8-C9 -70°; C7-O8-C9-C10 162°,1.70
5,H12-O1-C2-C3 44°; N6-C7-O8-C9 -166°; C7-O8-C9-C10 -98°,2.00

CC(=O)N[C@@H](O)[C@@H](O)C[C@@H]1CO1:

conformer,shape,ΔE (kcal/mol)
1,C1-C2-N4-C5 -173°; C2-N4-C5-O6 174°; N4-C5-O6-H18 -162°; N4-C5-C7-O8 86°; C5-C7-O8-H20 -47°; hydrogen bond O6-H···O12 1.88 Å; hydrogen bond O8-H···O3 1.78 Å,0.00
2,C1-C2-N4-C5 177°; C2-N4-C5-O6 56°; N4-C5-O6-H18 -55°; N4-C5-C7-O8 -69°; C5-C7-O8-H20 -42°; hydrogen bond N4-H···O12 1.88 Å; hydrogen bond O6-H···O3 1.97 Å; hydrogen bond O8-H···O6 2.14 Å,0.02
3,C1-C2-N4-C5 -179°; C2-N4-C5-O6 -47°; N4-C5-O6-H18 48°; N4-C5-C7-O8 -44°; C5-C7-O8-H20 -32°; hydrogen bond N4-H···O12 2.10 Å; hydrogen bond O6-H···O3 1.93 Å; hydrogen bond O8-H···O3 1.98 Å,1.07
4,C1-C2-N4-C5 166°; C2-N4-C5-O6 -69°; N4-C5-O6-H18 101°; N4-C5-C7-O8 -86°; C5-C7-O8-H20 61°; hydrogen bond O6-H···O8 2.04 Å; hydrogen bond O8-H···O3 1.77 Å,1.70
5,C1-C2-N4-C5 -168°; C2-N4-C5-O6 -52°; N4-C5-O6-H18 49°; N4-C5-C7-O8 54°; C5-C7-O8-H20 159°; hydrogen bond O6-H···O3 1.91 Å; hydrogen bond O8-H···O12 2.00 Å,1.74

CC(=O)N[C@@H](O)[C@@H](O)C[C@H]1CO1:

conformer,shape,ΔE (kcal/mol)
1,C1-C2-N4-C5 172°; C2-N4-C5-O6 58°; N4-C5-O6-H18 -56°; N4-C5-C7-O8 53°; C5-C7-O8-H20 85°; hydrogen bond O6-H···O3 1.99 Å; hydrogen bond O8-H···O12 2.00 Å,0.00
2,C1-C2-N4-C5 170°; C2-N4-C5-O6 -68°; N4-C5-O6-H18 98°; N4-C5-C7-O8 -84°; C5-C7-O8-H20 57°; hydrogen bond O6-H···O8 2.07 Å; hydrogen bond O8-H···O3 1.75 Å,0.21
3,C1-C2-N4-C5 -177°; C2-N4-C5-O6 60°; N4-C5-O6-H18 -61°; N4-C5-C7-O8 -56°; C5-C7-O8-H20 -53°; hydrogen bond O6-H···O3 2.17 Å,1.04
4,C1-C2-N4-C5 -170°; C2-N4-C5-O6 -53°; N4-C5-O6-H18 50°; N4-C5-C7-O8 54°; C5-C7-O8-H20 165°; hydrogen bond O6-H···O3 1.92 Å; hydrogen bond O8-H···O12 1.93 Å,1.65
5,C1-C2-N4-C5 165°; C2-N4-C5-O6 -69°; N4-C5-O6-H18 100°; N4-C5-C7-O8 -86°; C5-C7-O8-H20 63°; hydrogen bond O6-H···O8 2.03 Å; hydrogen bond O8-H···O3 1.78 Å,2.53

O=Cc1ccc(O)nc1:

conformer,shape,ΔE (kcal/mol)
1,O1-C2-C3-C4 0°; C5-C6-O7-H13 -180°,0.00
2,O1-C2-C3-C4 -180°; C5-C6-O7-H13 180°,0.86
3,O1-C2-C3-C4 -1°; C5-C6-O7-H13 0°,4.99
4,O1-C2-C3-C4 180°; C5-C6-O7-H13 0°,6.06